# Isomers (computed, gas phase, 298.15 K)

## C11H11NO5 (±0.03 eV)

| isomer | enthalpy above the lowest of these (eV) |
| --- | --- |
| CC(=O)OCC(=O)Nc1cccc(C(=O)O)c1 | 0.000 |
| CC(=O)Nc1cccc(C(=O)OCC(=O)O)c1 | 0.099 |
| COC(=O)CCC(=O)c1ccc([N+](=O)[O-])cc1 | 3.798 |
| O=C(C[C@H]1CO1)OCc1ccc([N+](=O)[O-])cc1 | 5.105 |

## C5H6F3NO4 (±0.01 eV)

| isomer | enthalpy above the lowest of these (eV) |
| --- | --- |
| O=C(CCO)O/N=C\OC(F)(F)F | 0.000 |
| O=C(CCO)O/N=C/OC(F)(F)F | 0.069 |

## C4H3N3O4 (±0.02 eV)

| isomer | enthalpy above the lowest of these (eV) |
| --- | --- |
| O=C(O)c1n[nH]c(C(=O)O)n1 | 0.000 |
| O=Cc1nnn(C(=O)O)c1O | 1.444 |
| O=C(/C=N/O)Oc1conn1 | 4.475 |
| O=[N+]([O-])c1cc[nH]c1[N+](=O)[O-] | 6.664 |

## C8H19N3S (±0.02 eV)

| isomer | enthalpy above the lowest of these (eV) |
| --- | --- |
| CC(C)(CNN)[C@H]1CSC[C@H]1N | 0.000 |
| CN(C)[C@H]1CC[C@H](NN)CCS1 | 0.545 |

## C13H20N2OS2 (±0.012 eV)

| isomer | enthalpy above the lowest of these (eV) |
| --- | --- |
| CO[C@]1(CCCn2ccnc2)C[C@H]2CCS[C@H]2S1 | 0.000 |
| CO[C@]1(CCCn2ccnc2)C[C@@H]2CCS[C@@H]2S1 | 0.097 |
| CO[C@]1(CCCn2ccnc2)C[C@H]2CCS[C@@H]2S1 | 0.315 |
| CO[C@]1(CCCn2ccnc2)C[C@@H]2CCS[C@H]2S1 | 0.334 |

## C7H6F3N5O (±0.03 eV)

| isomer | enthalpy above the lowest of these (eV) |
| --- | --- |
| FC(F)(F)Oc1nc(Cc2nnc[nH]2)c[nH]1 | 0.000 |
| CCOc1nnnc2nc(C(F)(F)F)[nH]c12 | 1.511 |
| Fc1oc(C(F)F)nc1CCn1cnnn1 | 2.242 |